Conformers (calculated, gas phase, atoms numbered as in the SMILES, hydrogens last, from a machine-learned potential, ±0.4 kJ/mol)

**CC(=O)CNS(=O)(=O)C[N+](=O)[O-]**

conformer: shape, ΔE (kJ/mol)
1: C1-C2-C4-N5 -173°; C2-C4-N5-S6 95°; C4-N5-S6-O7 47°; N5-S6-C9-N10 91°; S6-C9-N10-O11 118°, 0.00
2: C1-C2-C4-N5 178°; C2-C4-N5-S6 -78°; C4-N5-S6-O7 -20°; N5-S6-C9-N10 68°; S6-C9-N10-O11 -41°; hydrogen bond N5-H···O11 2.26 Å, 3.79
3: C1-C2-C4-N5 -179°; C2-C4-N5-S6 -146°; C4-N5-S6-O7 149°; N5-S6-C9-N10 74°; S6-C9-N10-O11 117°, 5.01
4: C1-C2-C4-N5 170°; C2-C4-N5-S6 173°; C4-N5-S6-O7 -180°; N5-S6-C9-N10 -61°; S6-C9-N10-O11 71°, 8.99

**O=C(C[C@@H]1CO1)[C@@H](O)Cl**

1: O1-C2-C3-C4 98°; C2-C3-C4-C5 141°; O1-C2-C7-O8 -13°; C2-C7-O8-H16 23°; hydrogen bond O8-H···O1 2.07 Å, 0.00
2: O1-C2-C3-C4 -23°; C2-C3-C4-C5 -95°; O1-C2-C7-O8 -16°; C2-C7-O8-H16 23°; hydrogen bond O8-H···O1 2.06 Å, 2.82
3: O1-C2-C3-C4 129°; C2-C3-C4-C5 146°; O1-C2-C7-O8 145°; C2-C7-O8-H16 62°; hydrogen bond O8-H···O6 1.84 Å, 5.00

**OCC=C=CC1CCC1**

1: H10-O1-C2-C3 -57°; O1-C2-C3-C4 119°; C4-C5-C6-C7 -127°, 0.00
2: H10-O1-C2-C3 -58°; O1-C2-C3-C4 121°; C4-C5-C6-C7 108°, 0.12
3: H10-O1-C2-C3 -56°; O1-C2-C3-C4 117°; C4-C5-C6-C7 105°, 2.36

**NN[C@@H]1N[C@@H](N)[C@@H]2NCC[C@H]12**

1: H12-N1-N2-C3 -156°; N1-N2-C3-N4 -65°; N4-C5-N6-H18 -172°, 0.00
2: H12-N1-N2-C3 -153°; N1-N2-C3-N4 -63°; N4-C5-N6-H18 69°, 1.65
3: H12-N1-N2-C3 -46°; N1-N2-C3-N4 41°; N4-C5-N6-H18 -69°, 2.76
4: H12-N1-N2-C3 -85°; N1-N2-C3-N4 178°; N4-C5-N6-H18 -67°, 2.79
5: H12-N1-N2-C3 36°; N1-N2-C3-N4 -73°; N4-C5-N6-H18 -49°, 6.69